**Calculated conformers (isolated molecules, atoms numbered as in the SMILES, hydrogens last, ±0.4 kJ/mol)**

CC(C)[C@H]1OC[C@@](Cl)(C(=O)O)[C@@]1(C#N)N(C)C:

| conformer | shape | energy above the lowest (kJ/mol) |
| --- | --- | --- |
| 1 | C1-C2-C4-O5 179°; C6-C7-C9-O10 11°; C7-C9-O11-H28 -179°; C7-C12-N15-C16 56° | 0.00 |
| 2 | C1-C2-C4-O5 179°; C6-C7-C9-O10 19°; C7-C9-O11-H28 9°; C7-C12-N15-C16 57° | 1.44 |
| 3 | C1-C2-C4-O5 54°; C6-C7-C9-O10 -42°; C7-C9-O11-H28 -9°; C7-C12-N15-C16 -65°; hydrogen bond O11-H···N15 1.70 Å | 2.49 |
| 4 | C1-C2-C4-O5 69°; C6-C7-C9-O10 164°; C7-C9-O11-H28 -176°; C7-C12-N15-C16 -115° | 8.52 |
| 5 | C1-C2-C4-O5 -59°; C6-C7-C9-O10 167°; C7-C9-O11-H28 -177°; C7-C12-N15-C16 -54° | 14.61 |

CC(=O)O[C@H]1C[C@@H](S)CO1:

| conformer | shape | energy above the lowest (kJ/mol) |
| --- | --- | --- |
| 1 | C1-C2-O4-C5 -180°; C2-O4-C5-C6 84°; C6-C7-S8-H18 62° | 0.00 |
| 2 | C1-C2-O4-C5 178°; C2-O4-C5-C6 77°; C6-C7-S8-H18 56° | 0.41 |
| 3 | C1-C2-O4-C5 178°; C2-O4-C5-C6 76°; C6-C7-S8-H18 -175° | 0.51 |
| 4 | C1-C2-O4-C5 -178°; C2-O4-C5-C6 78°; C6-C7-S8-H18 -73° | 1.96 |
| 5 | C1-C2-O4-C5 -179°; C2-O4-C5-C6 -54°; C6-C7-S8-H18 61° | 2.59 |

C/N=C(\CC(C)=O)Cc1ccncc1:

| conformer | shape | energy above the lowest (kJ/mol) |
| --- | --- | --- |
| 1 | N2-C3-C4-C5 86°; C3-C4-C5-C6 138°; N2-C3-C8-C9 -130°; C3-C8-C9-C10 -118° | 0.00 |
| 2 | N2-C3-C4-C5 -103°; C3-C4-C5-C6 89°; N2-C3-C8-C9 -113°; C3-C8-C9-C10 -108° | 1.79 |
| 3 | N2-C3-C4-C5 -111°; C3-C4-C5-C6 83°; N2-C3-C8-C9 -111°; C3-C8-C9-C10 -104° | 2.25 |
| 4 | N2-C3-C4-C5 -126°; C3-C4-C5-C6 74°; N2-C3-C8-C9 88°; C3-C8-C9-C10 117° | 3.03 |
| 5 | N2-C3-C4-C5 136°; C3-C4-C5-C6 155°; N2-C3-C8-C9 131°; C3-C8-C9-C10 -68° | 3.56 |